**Isomers (calculated, isolated molecules, 298.15 K)**

C4H10O3S (±1.5 kJ/mol)

isomer	relative enthalpy (kJ/mol)
CSC[C@H](O)C(O)O	0
CC[C@H](O)S(C)(=O)=O	22
COCC(O)(O)CS	28
CCOCS(C)(=O)=O	75

C9H12O3 (±0.9 kJ/mol)

isomer	relative enthalpy (kJ/mol)
C=C(C)[C@H]1C(=O)OC[C@@H]1[C@@H]1CO1	0
C=C(C)[C@H]1C(=O)OC[C@@H]1[C@H]1CO1	0
C=C(C)[C@H]1C(=O)OC[C@H]1[C@@H]1CO1	5
C=C(C)[C@H]1C(=O)OC[C@H]1[C@H]1CO1	6

C5H3F3O2 (±1.9 kJ/mol)

isomer	relative enthalpy (kJ/mol)
Oc1ccc(C(F)(F)F)o1	0
FC(F)(F)Oc1ccco1	18
Oc1cocc1C(F)(F)F	21
O=C=C(CC=O)C(F)(F)F	38
O=C(O)C#CCC(F)(F)F	44
O=C=C/C=C\OC(F)(F)F	64
O=CC=C=COC(F)(F)F	141
C#C[C@H]1O[C@@H]1OC(F)(F)F	222

C10H15NO2 (±1 kJ/mol)

isomer	relative enthalpy (kJ/mol)
C=CO[C@H](/C=C\NC(C)=O)C1CC1	0
C=CO[C@H](/C=C/NC(C)=O)C1CC1	2

C15H24N2O (±1.2 kJ/mol)

isomer	relative enthalpy (kJ/mol)
O=C(N[C@H]1CC[C@H]2CC[C@H]21)[C@H]1CCN[C@H]2CC[C@H]21	0
O=C(N[C@H]1CC[C@H]2CC[C@H]21)[C@@H]1CCN[C@H]2CC[C@@H]12	0
O=C(N[C@H]1CC[C@H]2CC[C@@H]21)[C@@H]1CCN[C@@H]2CC[C@@H]21	88
O=C(N[C@H]1CC[C@H]2CC[C@@H]21)[C@H]1CCN[C@H]2CC[C@@H]21	112

C15H17N (±3 kJ/mol)

isomer	relative enthalpy (kJ/mol)
Cc1ccc(-c2cccnc2C(C)C)cc1	0
CCCNc1cccc(-c2ccccc2)c1	18
CC(C)(C)c1cccnc1-c1ccccc1	35
Cc1ccc(-c2ccc(C3CCC3)[nH]2)cc1	88
CN(C)c1cccc2ccc(C3CC3)cc12	121

C10H14N2O2S (±1 kJ/mol)

isomer	relative enthalpy (kJ/mol)
O=C(O)[C@H]1CSCC[C@@H]1Cc1cc[nH]n1	0
O=C(O)[C@H]1CSCC[C@H]1Cc1cc[nH]n1	9

C14H20BrF2NO4S (±1.4 kJ/mol)

isomer	relative enthalpy (kJ/mol)
CCC(=O)[C@]1(C(F)F)C[C@@](Br)(CCO)C[C@](C#N)(CCO)OS1	0
CCC(=O)[C@]1(C(F)F)C[C@@](Br)(CCO)C[C@@](C#N)(CCO)OS1	18
CCC(=O)[C@]1(C(F)F)C[C@](Br)(CCO)C[C@@](C#N)(CCO)OS1	24
CCC(=O)[C@]1(C(F)F)C[C@](Br)(CCO)C[C@](C#N)(CCO)OS1	25